Calculated proton affinity by substituent (isolated molecules, 298.15 K, machine-learned potential, ±0.03 eV)

substituent,molecule,product,proton affinity (eV)
cyano,CCC(C#N)NC(=O)c1ccccc1,CCC(C#N)NC(=[OH+])c1ccccc1,9.101
nitro,CCC(NC(=O)c1ccccc1)[N+](=O)[O-],CCC(NC(=[OH+])c1ccccc1)[N+](=O)[O-],9.128
fluoro,CCC(F)NC(=O)c1ccccc1,CCC(F)NC(=[OH+])c1ccccc1,9.229
trifluoromethyl,CCC(NC(=O)c1ccccc1)C(F)(F)F,CCC(NC(=[OH+])c1ccccc1)C(F)(F)F,9.231
chloro,CCC(Cl)NC(=O)c1ccccc1,CCC(Cl)NC(=[OH+])c1ccccc1,9.255
bromo,CCC(Br)NC(=O)c1ccccc1,CCC(Br)NC(=[OH+])c1ccccc1,9.258
methylsulfonyl,CCC(NC(=O)c1ccccc1)S(C)(=O)=O,CCC(NC(=[OH+])c1ccccc1)S(C)(=O)=O,9.323
mercapto,CCC(S)NC(=O)c1ccccc1,CCC(S)NC(=[OH+])c1ccccc1,9.358
formyl,CCC(C=O)NC(=O)c1ccccc1,CCC(C=O)NC(=[OH+])c1ccccc1,9.425
hydroxy,CCC(O)NC(=O)c1ccccc1,CCC(O)NC(=[OH+])c1ccccc1,9.429
methoxy,CCC(NC(=O)c1ccccc1)OC,CCC(NC(=[OH+])c1ccccc1)OC,9.449
ethynyl,C#CC(CC)NC(=O)c1ccccc1,C#CC(CC)NC(=[OH+])c1ccccc1,9.464
carboxy,CCC(NC(=O)c1ccccc1)C(=O)O,CCC(NC(=[OH+])c1ccccc1)C(=O)O,9.465
methylthio,CCC(NC(=O)c1ccccc1)SC,CCC(NC(=[OH+])c1ccccc1)SC,9.467
methoxycarbonyl,CCC(NC(=O)c1ccccc1)C(=O)OC,CCC(NC(=[OH+])c1ccccc1)C(=O)OC,9.493
H,CCCNC(=O)c1ccccc1,CCCNC(=[OH+])c1ccccc1,9.518
acetyl,CCC(NC(=O)c1ccccc1)C(C)=O,CCC(NC(=[OH+])c1ccccc1)C(C)=O,9.545
vinyl,C=CC(CC)NC(=O)c1ccccc1,C=CC(CC)NC(=[OH+])c1ccccc1,9.559
methyl,CCC(C)NC(=O)c1ccccc1,CCC(C)NC(=[OH+])c1ccccc1,9.575
dimethylamino,CCC(NC(=O)c1ccccc1)N(C)C,CCC(NC(=[OH+])c1ccccc1)N(C)C,9.582
hydroxymethyl,CCC(CO)NC(=O)c1ccccc1,CCC(CO)NC(=[OH+])c1ccccc1,9.593
cyclopropyl,CCC(NC(=O)c1ccccc1)C1CC1,CCC(NC(=[OH+])c1ccccc1)C1CC1,9.630
ethyl,CCC(CC)NC(=O)c1ccccc1,CCC(CC)NC(=[OH+])c1ccccc1,9.640
tert-butyl,CCC(NC(=O)c1ccccc1)C(C)(C)C,CCC(NC(=[OH+])c1ccccc1)C(C)(C)C,9.652
isopropyl,CCC(NC(=O)c1ccccc1)C(C)C,CCC(NC(=[OH+])c1ccccc1)C(C)C,9.654
phenyl,CCC(NC(=O)c1ccccc1)c1ccccc1,CCC(NC(=[OH+])c1ccccc1)c1ccccc1,9.718
carbamoyl,CCC(NC(=O)c1ccccc1)C(N)=O,CCC(NC(=[OH+])c1ccccc1)C(N)=O,9.760
aminomethyl,CCC(CN)NC(=O)c1ccccc1,CCC(CN)NC(=[OH+])c1ccccc1,9.785
acetoxy,CCC(NC(=O)c1ccccc1)OC(C)=O,CCC(NC(=[OH+])c1ccccc1)OC(C)=O,9.791
amino,CCC(N)NC(=O)c1ccccc1,CCC(N)NC(=[OH+])c1ccccc1,9.835
acetamido,CCC(NC(C)=O)NC(=O)c1ccccc1,CCC(NC(C)=O)NC(=[OH+])c1ccccc1,10.022